## Bond lengths and angles of CO[C@@H]1C[C@@](C)(Cl)c2nc([C@@H](C)CCl)c(C=O)cc21 (computed, isolated molecules, atoms numbered as in the SMILES, hydrogens last)

bond	length (Å)
C1-O2	1.413
O2-C3	1.407
C3-C4	1.542
C4-C5	1.534
C5-C6	1.510
C5-Cl7	1.817
C5-C8	1.508
C8:N9	1.325
N9:C10	1.338
C10-C11	1.510
C11-C12	1.530
C11-C13	1.517
C13-Cl14	1.789
C10:C15	1.412
C15-C16	1.480
C16=O17	1.210
C15:C18	1.397
C18:C19	1.379
C19-C3	1.498
C19:C8	1.387
C1-H20	1.093
C1-H21	1.085
C1-H22	1.094
C3-H23	1.098
C4-H24	1.087
C4-H25	1.093
C6-H26	1.088
C6-H27	1.091
C6-H28	1.087
C11-H29	1.086
C12-H30	1.089
C12-H31	1.090
C12-H32	1.089
C13-H33	1.085
C13-H34	1.086
C16-H35	1.105
C18-H36	1.083

angle	value (degrees)
C1-O2-C3	112.2
O2-C3-C4	114.6
O2-C3-C19	110.0
C4-C3-C19	102.0
C3-C4-C5	105.6
C4-C5-C6	115.5
C4-C5-Cl7	108.5
C4-C5-C8	102.2
C6-C5-Cl7	108.5
C6-C5-C8	114.9
Cl7-C5-C8	106.8
C5-C8-N9	124.1
C5-C8-C19	110.5
N9-C8-C19	125.3